## Interaction energies (computed, gas phase, molecules kept rigid in the shapes that they have in contact, zero with the same shapes far apart, machine-learned potential, ±0.4 kJ/mol)

### CC(C)=O (acetone) and NO (hydroxylamine), O···H

distance (Å): interaction energy (kJ/mol)
1.47: -7
1.67: -27
1.87: -31
2.07: -29
2.27: -25
2.57: -18
2.87: -13
3.37: -7
3.87: -4
4.87: -2
5.87: -1
7.87: 0

### [NH4+] (ammonium) and [SiH4], H···Si

2.36: -16
2.56: -26
2.76: -29
2.96: -27
3.16: -25
3.46: -20
3.76: -15
4.26: -10
4.76: -7
5.76: -4
6.76: -2
8.76: -1

### CSCC(N)=S and C#C (acetylene), S···C

3.29: -11
3.49: -17
3.69: -19
3.89: -18
4.09: -16
4.39: -13
4.69: -10
5.19: -6
5.69: -4
6.69: -1
7.69: -1
9.69: 0

### O=C(Cl)C1CC1 and Oc1ccccc1 (phenol), Cl···C

3.81: -11
4.01: -19
4.21: -20
4.41: -19
4.61: -17
4.91: -14
5.21: -10
5.71: -7
6.21: -4
7.21: -2
8.21: -1
10.21: 0

### O=[N+]([O-])/C=C/[SiH3] and Cl (hydrogen chloride), O···Cl

2.84: -6
3.04: -18
3.24: -20
3.44: -19
3.64: -16
3.94: -12
4.24: -8
4.74: -4
5.24: -2
6.24: -1
7.24: 0
9.24: 0

### CC#CC[SiH3] and Oc1ccccc1 (phenol), C···H

1.83: -15
2.03: -26
2.23: -29
2.43: -27
2.63: -24
2.93: -19
3.23: -14
3.73: -8
4.23: -5
5.23: -2
6.23: -1
8.23: 0